## Computed conformers (isolated molecules, atoms numbered as in the SMILES, hydrogens last, from a machine-learned potential, ±0.4 kJ/mol)

### CN(c1nnco1)[C@]12CCC[C@](C)(OC(F)(F)F)[C@@H]1C[C@H]2[N+](=O)[O-]

conformer	shape	relative energy (kJ/mol)
1	C1-N2-C3-N4 -113°; C1-N2-C8-C9 -54°; C11-C12-O14-C15 43°; C12-O14-C15-F16 165°; C20-C21-N22-O23 -171°; N2 on C8 axial; C21 on C8 equatorial; C13 on C12 equatorial; O14 on C12 axial; C20 on C19 equatorial	0.0
2	C1-N2-C3-N4 -123°; C1-N2-C8-C9 -55°; C11-C12-O14-C15 87°; C12-O14-C15-F16 -48°; C20-C21-N22-O23 13°; N2 on C8 axial; C21 on C8 equatorial; C13 on C12 equatorial; O14 on C12 axial; C20 on C19 equatorial	1.4
3	C1-N2-C3-N4 135°; C1-N2-C8-C9 160°; C11-C12-O14-C15 45°; C12-O14-C15-F16 45°; C20-C21-N22-O23 -148°; N2 on C8 axial; C21 on C8 equatorial; C13 on C12 equatorial; O14 on C12 axial; C20 on C19 equatorial	2.1
4	C1-N2-C3-N4 -19°; C1-N2-C8-C9 150°; C11-C12-O14-C15 87°; C12-O14-C15-F16 75°; C20-C21-N22-O23 -164°; N2 on C8 axial; C21 on C8 equatorial; C13 on C12 equatorial; O14 on C12 axial; C20 on C19 equatorial	6.0

### CN(c1nnco1)[C@]12CCC[C@@](C)(OC(F)(F)F)[C@H]1C[C@@H]2[N+](=O)[O-]

conformer	shape	relative energy (kJ/mol)
1	C1-N2-C3-N4 163°; C1-N2-C8-C9 131°; C11-C12-O14-C15 -164°; C12-O14-C15-F16 -44°; C20-C21-N22-O23 114°	0.0
2	C1-N2-C3-N4 162°; C1-N2-C8-C9 133°; C11-C12-O14-C15 -80°; C12-O14-C15-F16 166°; C20-C21-N22-O23 115°	3.6
3	C1-N2-C3-N4 168°; C1-N2-C8-C9 -56°; C11-C12-O14-C15 -45°; C12-O14-C15-F16 76°; C20-C21-N22-O23 -23°	5.8
4	C1-N2-C3-N4 146°; C1-N2-C8-C9 -70°; C11-C12-O14-C15 -85°; C12-O14-C15-F16 167°; C20-C21-N22-O23 173°	6.0
5	C1-N2-C3-N4 143°; C1-N2-C8-C9 -62°; C11-C12-O14-C15 -85°; C12-O14-C15-F16 47°; C20-C21-N22-O23 -17°	6.6

### CN(c1nnco1)[C@H]1CC[C@@H]2NSC[C@H]12

conformer	shape	relative energy (kJ/mol)
1	C1-N2-C3-N4 -154°; C1-N2-C8-C9 -49°	0.0
2	C1-N2-C3-N4 -156°; C1-N2-C8-C9 84°	4.9
3	C1-N2-C3-N4 -7°; C1-N2-C8-C9 -53°	5.6
4	C1-N2-C3-N4 -6°; C1-N2-C8-C9 -48°	11.8
5	C1-N2-C3-N4 8°; C1-N2-C8-C9 94°	15.2

### CN(c1nnco1)[C@H]1CC[C@@H]2NSC[C@@H]12

conformer	shape	relative energy (kJ/mol)
1	C1-N2-C3-N4 8°; C1-N2-C8-C9 -51°	0.0
2	C1-N2-C3-N4 171°; C1-N2-C8-C9 -7°	1.5
3	C1-N2-C3-N4 -5°; C1-N2-C8-C9 -8°	3.7
4	C1-N2-C3-N4 176°; C1-N2-C8-C9 -49°	5.6

### CN(c1nnn[nH]1)[C@H]1CSCC[C@H]2CS[C@H](P(C)C)C[C@H]21

conformer	shape	relative energy (kJ/mol)
1	C1-N2-C3-N4 11°; C1-N2-C8-C9 -40°; S15-C16-P17-C18 163°; C12 on C13 axial; P17 on C16 axial; C8 on C21 equatorial	0.0
2	C1-N2-C3-N4 30°; C1-N2-C8-C9 -152°; S15-C16-P17-C18 61°; C12 on C13 axial; P17 on C16 axial; C8 on C21 equatorial	1.1
3	C1-N2-C3-N4 -171°; C1-N2-C8-C9 -46°; S15-C16-P17-C18 174°; C12 on C13 axial; P17 on C16 axial; C8 on C21 equatorial	1.4
4	C1-N2-C3-N4 -171°; C1-N2-C8-C9 -44°; S15-C16-P17-C18 62°; C12 on C13 axial; P17 on C16 axial; C8 on C21 equatorial	2.7
5	C1-N2-C3-N4 -164°; C1-N2-C8-C9 -69°; S15-C16-P17-C18 176°; C12 on C13 axial; P17 on C16 axial; C8 on C21 equatorial	9.1

### CN(c1nnn[nH]1)c1ccc2cnccc2c1C#N

conformer	shape	relative energy (kJ/mol)
1	C1-N2-C3-N4 9°; C1-N2-C8-C9 -130°	0.0
2	C1-N2-C3-N4 179°; C1-N2-C8-C9 -131°	2.2